## Conformers, calculated (isolated molecules, atoms numbered as in the SMILES, hydrogens last, ±0.1 kcal/mol)

### CSc1cnc(/C=C/c2cncs2)cn1

conformer,shape,ΔE (kcal/mol)
1,C1-S2-C3-C4 -180°; N5-C6-C7-C8 1°; C7-C8-C9-C10 -180°,0.00
2,C1-S2-C3-C4 180°; N5-C6-C7-C8 0°; C7-C8-C9-C10 0°,1.64
3,C1-S2-C3-C4 179°; N5-C6-C7-C8 -172°; C7-C8-C9-C10 -180°,1.67

### CSc1cnc(/C=C\c2cncs2)cn1

conformer,shape,ΔE (kcal/mol)
1,C1-S2-C3-C4 -179°; N5-C6-C7-C8 -134°; C7-C8-C9-C10 -172°,0.00
2,C1-S2-C3-C4 -180°; N5-C6-C7-C8 -2°; C7-C8-C9-C10 2°,0.41
3,C1-S2-C3-C4 -179°; N5-C6-C7-C8 -146°; C7-C8-C9-C10 46°,0.59

### COC(=O)c1c[nH]c2cc(NC(C)=O)ccc12

conformer,shape,ΔE (kcal/mol)
1,C1-O2-C3-O4 0°; O2-C3-C5-C6 1°; C9-C10-N11-C12 3°; C10-N11-C12-C13 176°,0.00
2,C1-O2-C3-O4 0°; O2-C3-C5-C6 180°; C9-C10-N11-C12 2°; C10-N11-C12-C13 -179°,0.34
3,C1-O2-C3-O4 0°; O2-C3-C5-C6 179°; C9-C10-N11-C12 -3°; C10-N11-C12-C13 -176°,0.40
4,C1-O2-C3-O4 0°; O2-C3-C5-C6 0°; C9-C10-N11-C12 175°; C10-N11-C12-C13 -176°,2.56
5,C1-O2-C3-O4 0°; O2-C3-C5-C6 178°; C9-C10-N11-C12 178°; C10-N11-C12-C13 -178°,2.59

### CP(C)[C@@H]1C=C[C@H](Cc2ccccc2)C=C1

conformer,shape,ΔE (kcal/mol)
1,C1-P2-C4-C5 80°; C6-C7-C8-C9 -64°; C7-C8-C9-C10 -90°,0.00
2,C1-P2-C4-C5 -49°; C6-C7-C8-C9 60°; C7-C8-C9-C10 75°,0.11
3,C1-P2-C4-C5 53°; C6-C7-C8-C9 58°; C7-C8-C9-C10 -104°,0.12
4,C1-P2-C4-C5 -49°; C6-C7-C8-C9 175°; C7-C8-C9-C10 -76°,0.18
5,C1-P2-C4-C5 -169°; C6-C7-C8-C9 59°; C7-C8-C9-C10 78°,0.73